## Bond lengths and angles, calculated (gas phase, atoms numbered as in the SMILES, hydrogens last)

### C=CC/C(C)=C\[Si](C)(C)C

bond: length (Å)
C1=C2: 1.332
C2-C3: 1.502
C3-C4: 1.511
C4-C5: 1.501
C4=C6: 1.344
C6-Si7: 1.867
Si7-C8: 1.872
Si7-C9: 1.872
Si7-C10: 1.869
C1-H11: 1.083
C1-H12: 1.080
C2-H13: 1.085
C3-H14: 1.093
C3-H15: 1.091
C5-H16: 1.087
C5-H17: 1.093
C5-H18: 1.091
C6-H19: 1.090
C8-H20: 1.090
C8-H21: 1.092
C8-H22: 1.091
C9-H23: 1.092
C9-H24: 1.091
C9-H25: 1.090
C10-H26: 1.091
C10-H27: 1.091
C10-H28: 1.091

angle: value (degrees)
C1-C2-C3: 124.5
C2-C3-C4: 111.5
C3-C4-C5: 114.4
C3-C4-C6: 122.9
C5-C4-C6: 122.6
C4-C6-Si7: 128.6
C6-Si7-C8: 111.7
C6-Si7-C9: 111.5
C6-Si7-C10: 106.5
C8-Si7-C9: 109.4
C8-Si7-C10: 108.8
C9-Si7-C10: 108.8

### C=CC/C=C(\C)CO

bond: length (Å)
C1=C2: 1.332
C2-C3: 1.502
C3-C4: 1.502
C4=C5: 1.339
C5-C6: 1.499
C5-C7: 1.503
C7-O8: 1.425
C1-H9: 1.082
C1-H10: 1.080
C2-H11: 1.085
C3-H12: 1.092
C3-H13: 1.090
C4-H14: 1.086
C6-H15: 1.092
C6-H16: 1.086
C6-H17: 1.090
C7-H18: 1.093
C7-H19: 1.090
O8-H20: 0.960

angle: value (degrees)
C1-C2-C3: 124.6
C2-C3-C4: 110.9
C3-C4-C5: 127.6
C4-C5-C6: 125.7
C4-C5-C7: 119.3
C6-C5-C7: 115.1
C5-C7-O8: 112.1

### C=CC/C=C(/C)F

bond: length (Å)
C1=C2: 1.332
C2-C3: 1.501
C3-C4: 1.500
C4=C5: 1.328
C5-C6: 1.484
C5-F7: 1.355
C1-H8: 1.080
C1-H9: 1.082
C2-H10: 1.085
C3-H11: 1.092
C3-H12: 1.090
C4-H13: 1.082
C6-H14: 1.086
C6-H15: 1.089
C6-H16: 1.090

angle: value (degrees)
C1-C2-C3: 124.3
C2-C3-C4: 111.4
C3-C4-C5: 125.1
C4-C5-C6: 128.6
C4-C5-F7: 119.6
C6-C5-F7: 111.9

### C=CC/C=C(/C)N

bond: length (Å)
C1=C2: 1.333
C2-C3: 1.503
C3-C4: 1.506
C4=C5: 1.342
C5-C6: 1.495
C5-N7: 1.397
C1-H8: 1.084
C1-H9: 1.080
C2-H10: 1.085
C3-H11: 1.094
C3-H12: 1.091
C4-H13: 1.080
C6-H14: 1.092
C6-H15: 1.091
C6-H16: 1.086
N7-H17: 1.009
N7-H18: 1.007

angle: value (degrees)
C1-C2-C3: 124.5
C2-C3-C4: 112.8
C3-C4-C5: 123.0
C4-C5-C6: 122.9
C4-C5-N7: 122.4
C6-C5-N7: 114.5